**Computed geometry (isolated molecules, Å, at the energy minimum)**

24
C7H8F3N3O3
H -3.98 2.51 -1.77
N -0.45 -1.73 0.82
H -2.44 2.62 -2.62
C -2.90 2.53 -1.64
O -1.03 1.35 -0.83
H 3.36 2.39 -0.81
C -2.46 1.26 -0.97
C 0.99 0.38 -0.07
O 1.61 1.44 -0.54
N -1.11 -0.71 0.21
H -2.64 3.40 -1.05
C 3.04 1.45 -0.37
C -0.44 0.32 -0.22
H 3.29 1.41 0.68
F 0.08 -3.41 2.98
H -2.70 0.37 -1.55
O 1.57 -2.59 1.53
N 1.63 -0.60 0.51
F 0.32 -4.40 1.09
F 1.90 -4.45 2.54
H 3.48 0.61 -0.89
C 0.84 -1.60 0.93
C 0.94 -3.70 2.02
H -2.90 1.14 0.02

Structure: CCOc1nnc(OC(F)(F)F)nc1OC

24
C10H10FNO2
C -0.90 -2.00 0.38
H -1.18 -4.02 0.87
H 0.05 -0.28 -3.85
H 1.57 -0.39 1.54
C -0.00 -0.14 -2.79
N 0.82 0.25 3.30
H -0.12 0.95 4.73
C -0.39 -1.15 -1.93
H -0.39 -3.70 -0.77
H 1.53 2.70 0.19
C -0.15 0.33 -0.08
H -1.31 -1.66 1.33
H -0.18 3.04 0.39
H 0.64 3.47 -1.12
C 0.24 1.38 -0.90
O -0.30 0.93 3.79
C 0.76 0.12 2.04
O -0.26 0.60 1.28
F 0.67 2.08 -3.10
C 0.57 2.73 -0.33
C -0.82 -3.31 0.15
C -0.47 -0.95 -0.55
C 0.30 1.10 -2.25
H -0.67 -2.12 -2.34

Structure: C=Cc1ccc(F)c(C)c1O/C=N\O

32
C10H11N5O4S2
S 1.96 2.43 -2.62
H 3.74 2.43 -0.98
C 2.58 -1.52 -2.47
S 1.10 -1.63 -1.59
C 0.89 0.08 -1.68
O 2.22 1.81 0.75
H -3.80 -1.65 -0.08
N -3.61 -2.50 2.65
C -2.17 -1.16 1.15
C -2.26 -0.53 -1.01
H 3.77 0.04 -3.37
C -1.01 -0.44 0.89
C -2.57 -1.81 2.38
H 3.12 -2.42 -2.69
H -0.40 1.08 3.17
O 1.11 3.62 0.30
H -2.67 -0.42 -2.00
N -2.91 -1.19 -0.02
N 1.98 2.80 0.07
C -1.09 -0.06 -0.47
H -5.20 -3.15 1.90
C 1.92 0.70 -2.35
H 2.99 4.05 -1.26
C 2.89 -0.24 -2.81
O -0.16 0.73 -1.13
O -4.49 -2.61 1.54
N -0.22 0.09 3.06
H 0.69 0.52 1.29
C 2.82 2.99 -1.15
N 0.10 -0.19 1.70
H -1.89 -1.69 3.21
H 0.59 -0.15 3.60

Structure: NNc1c(Oc2sccc2SC[N+](=O)[O-])c[nH]c1/C=N\O